Computed conformers (isolated molecules, atoms numbered as in the SMILES, hydrogens last, from a machine-learned potential, ±0.1 kcal/mol):

CC(=O)C[C@H](C)[C@H]1CCC[C@H](C)CC1:

conformer	shape	energy above the lowest (kcal/mol)
1	C1-C2-C4-C5 173°; C2-C4-C5-C6 -73°; C4-C5-C7-C8 -77°	0.00
2	C1-C2-C4-C5 -162°; C2-C4-C5-C6 -171°; C4-C5-C7-C8 55°	0.06
3	C1-C2-C4-C5 -59°; C2-C4-C5-C6 -62°; C4-C5-C7-C8 -78°	0.65
4	C1-C2-C4-C5 165°; C2-C4-C5-C6 -68°; C4-C5-C7-C8 176°	1.00
5	C1-C2-C4-C5 -168°; C2-C4-C5-C6 -164°; C4-C5-C7-C8 76°	1.31

CC(=O)C[C@H](C)[C@H]1CCC[C@@H](C)CC1:

conformer	shape	energy above the lowest (kcal/mol)
1	C1-C2-C4-C5 -166°; C2-C4-C5-C6 -165°; C4-C5-C7-C8 74°	0.00
2	C1-C2-C4-C5 -169°; C2-C4-C5-C6 -165°; C4-C5-C7-C8 75°	0.01
3	C1-C2-C4-C5 170°; C2-C4-C5-C6 -71°; C4-C5-C7-C8 -76°	0.34
4	C1-C2-C4-C5 170°; C2-C4-C5-C6 -71°; C4-C5-C7-C8 72°	0.43
5	C1-C2-C4-C5 -158°; C2-C4-C5-C6 -149°; C4-C5-C7-C8 -180°	0.55

CC(=O)C[C@H](C)[C@@H]1CCC[C@H](C)CC1:

conformer	shape	energy above the lowest (kcal/mol)
1	C1-C2-C4-C5 170°; C2-C4-C5-C6 -72°; C4-C5-C7-C8 51°	0.00
2	C1-C2-C4-C5 168°; C2-C4-C5-C6 -72°; C4-C5-C7-C8 -169°	0.21
3	C1-C2-C4-C5 -129°; C2-C4-C5-C6 -171°; C4-C5-C7-C8 -167°	0.35
4	C1-C2-C4-C5 168°; C2-C4-C5-C6 -73°; C4-C5-C7-C8 -69°	0.54
5	C1-C2-C4-C5 -59°; C2-C4-C5-C6 -65°; C4-C5-C7-C8 51°	0.67

CC(=O)C[C@H](C)[C@@H]1CCC[C@@H](C)CC1:

conformer	shape	energy above the lowest (kcal/mol)
1	C1-C2-C4-C5 -165°; C2-C4-C5-C6 -165°; C4-C5-C7-C8 -158°	0.00
2	C1-C2-C4-C5 168°; C2-C4-C5-C6 -72°; C4-C5-C7-C8 68°	0.22
3	C1-C2-C4-C5 58°; C2-C4-C5-C6 -178°; C4-C5-C7-C8 -160°	0.35
4	C1-C2-C4-C5 169°; C2-C4-C5-C6 -71°; C4-C5-C7-C8 -160°	0.41
5	C1-C2-C4-C5 -162°; C2-C4-C5-C6 -169°; C4-C5-C7-C8 -170°	1.00

O=C(/C=C(/O)C1CC1)C[SiH3]:

conformer	shape	energy above the lowest (kcal/mol)
1	O1-C2-C3-C4 0°; C3-C4-O5-H12 0°; C3-C4-C6-C7 -146°; O1-C2-C9-Si10 97°	0.00
2	O1-C2-C3-C4 -1°; C3-C4-O5-H12 -179°; C3-C4-C6-C7 146°; O1-C2-C9-Si10 6°	2.97
3	O1-C2-C3-C4 -7°; C3-C4-O5-H12 -176°; C3-C4-C6-C7 -81°; O1-C2-C9-Si10 96°	3.07

C[C@H]1CCCC[C@H]1NC(=O)Nc1cnno1:

conformer	shape	energy above the lowest (kcal/mol)
1	C6-C7-N8-C9 -138°; C7-N8-C9-O10 3°; N8-C9-N11-C12 -179°; C9-N11-C12-C13 -2°; C1 on C2 equatorial; N8 on C7 axial	0.00
2	C6-C7-N8-C9 -74°; C7-N8-C9-O10 171°; N8-C9-N11-C12 -178°; C9-N11-C12-C13 0°; C1 on C2 equatorial; N8 on C7 axial	1.10
3	C6-C7-N8-C9 -130°; C7-N8-C9-O10 163°; N8-C9-N11-C12 -178°; C9-N11-C12-C13 -5°; C1 on C2 equatorial; N8 on C7 axial	1.33